Conformers (computed, isolated molecules, atoms numbered as in the SMILES, hydrogens last, ±0.1 kcal/mol):

CC(C)(C)[C@@H]1CC[C@]2(COc3cnno3)C[C@@H]2C1:

conformer	shape	ΔE (kcal/mol)
1	C1-C2-C5-C6 51°; C7-C8-C9-O10 57°; C8-C9-O10-C11 76°; C9-O10-C11-C12 -156°	0.00
2	C1-C2-C5-C6 52°; C7-C8-C9-O10 58°; C8-C9-O10-C11 77°; C9-O10-C11-C12 -158°	0.01
3	C1-C2-C5-C6 52°; C7-C8-C9-O10 66°; C8-C9-O10-C11 -178°; C9-O10-C11-C12 0°	0.23
4	C1-C2-C5-C6 174°; C7-C8-C9-O10 -65°; C8-C9-O10-C11 178°; C9-O10-C11-C12 0°	0.44
5	C1-C2-C5-C6 -68°; C7-C8-C9-O10 -64°; C8-C9-O10-C11 178°; C9-O10-C11-C12 -180°	0.55

CC(C)(C)[C@@H]1CC[C@@]2(NN)C[C@H]2C1:

conformer	shape	ΔE (kcal/mol)
1	C1-C2-C5-C6 -68°; C7-C8-N9-N10 -76°; C8-N9-N10-H29 -29°	0.00
2	C1-C2-C5-C6 53°; C7-C8-N9-N10 76°; C8-N9-N10-H29 -87°	0.10
3	C1-C2-C5-C6 -68°; C7-C8-N9-N10 -70°; C8-N9-N10-H29 160°	0.96
4	C1-C2-C5-C6 52°; C7-C8-N9-N10 70°; C8-N9-N10-H29 79°	1.44
5	C1-C2-C5-C6 -68°; C7-C8-N9-N10 -58°; C8-N9-N10-H29 -166°	2.15

CC(C)(C)[C@@H]1CC[C@@]2([Si](C)(C)C[N+](=O)[O-])SCC[C@@H]2[C@@H]1Br:

conformer	shape	ΔE (kcal/mol)
1	C1-C2-C5-C6 167°; C7-C8-Si9-C10 -39°; C8-Si9-C12-N13 -149°; Si9-C12-N13-O14 99°; C2 on C5 equatorial; Si9 on C8 axial; S16 on C8 equatorial; C18 on C19 equatorial; Br21 on C20 axial	0.00
2	C1-C2-C5-C6 168°; C7-C8-Si9-C10 -173°; C8-Si9-C12-N13 96°; Si9-C12-N13-O14 100°; C2 on C5 equatorial; Si9 on C8 axial; S16 on C8 equatorial; C18 on C19 equatorial; Br21 on C20 axial	1.21
3	C1-C2-C5-C6 45°; C7-C8-Si9-C10 -172°; C8-Si9-C12-N13 -165°; Si9-C12-N13-O14 95°; C2 on C5 equatorial; Si9 on C8 axial; S16 on C8 equatorial; C18 on C19 equatorial; Br21 on C20 axial	1.77
4	C1-C2-C5-C6 -75°; C7-C8-Si9-C10 -46°; C8-Si9-C12-N13 -163°; Si9-C12-N13-O14 94°; C2 on C5 equatorial; Si9 on C8 axial; S16 on C8 equatorial; C18 on C19 equatorial; Br21 on C20 axial	2.52

CC(C)(C)[C@@H]1CC[C@@]2([Si](C)(C)C[N+](=O)[O-])SCC[C@@H]2[C@H]1Br:

conformer	shape	ΔE (kcal/mol)
1	C1-C2-C5-C6 -31°; C7-C8-Si9-C10 36°; C8-Si9-C12-N13 155°; Si9-C12-N13-O14 78°; C2 on C5 equatorial; Si9 on C8 axial; S16 on C8 equatorial; C18 on C19 equatorial; Br21 on C20 equatorial	0.00
2	C1-C2-C5-C6 -150°; C7-C8-Si9-C10 171°; C8-Si9-C12-N13 -110°; Si9-C12-N13-O14 81°; C2 on C5 equatorial; Si9 on C8 axial; S16 on C8 equatorial; C18 on C19 equatorial; Br21 on C20 equatorial	0.14
3	C1-C2-C5-C6 87°; C7-C8-Si9-C10 -51°; C8-Si9-C12-N13 -145°; Si9-C12-N13-O14 98°; C2 on C5 equatorial; Si9 on C8 axial; S16 on C8 equatorial; C18 on C19 equatorial; Br21 on C20 equatorial	0.37
4	C1-C2-C5-C6 74°; C7-C8-Si9-C10 162°; C8-Si9-C12-N13 -101°; Si9-C12-N13-O14 79°; C2 on C5 equatorial; Si9 on C8 axial; S16 on C8 equatorial; C18 on C19 equatorial; Br21 on C20 equatorial	0.85